## Computed bonds broken and formed (isolated molecules, 298.15 K, bond dissociation enthalpies in kJ/mol, machine-learned potential, ±2 kJ/mol)

3-cyanopyridine, N#Cc1cccnc1 + chloromethane, CCl → acetonitrile, CC#N + 3-chloropyridine, Clc1cccnc1: ΔH -11 kJ/mol
  broken: C-C in 3-cyanopyridine, N#Cc1cccnc1 555, C-Cl in chloromethane, CCl 350
  formed: C-C in acetonitrile, CC#N 512, C-Cl in 3-chloropyridine, Clc1cccnc1 404

COC(Cc1ccccc1)(OC)c1ccccc1 + hydrogen sulfide, S → COC(S)(Cc1ccccc1)OC + benzene, c1ccccc1: ΔH 33 kJ/mol
  broken: C-C in COC(Cc1ccccc1)(OC)c1ccccc1 421, S-H in hydrogen sulfide, S 380
  formed: C-S in COC(S)(Cc1ccccc1)OC 297, C-H in benzene, c1ccccc1 471

CC(=O)ON1CCC(C(C)C)C1 + chlorine, ClCl → CC(C)Cl + CC(=O)ON1CCC(Cl)C1: ΔH -101 kJ/mol
  broken: C-C in CC(=O)ON1CCC(C(C)C)C1 359, Cl-Cl in chlorine, ClCl 242
  formed: C-Cl in CC(C)Cl 357, C-Cl in CC(=O)ON1CCC(Cl)C1 345

CSCC=CC(=O)CC(=O)O + hydrogen, [H][H] → formic acid, O=CO + CSCC=CC(C)=O: ΔH -22 kJ/mol
  broken: C-C in CSCC=CC(=O)CC(=O)O 360, H-H in hydrogen, [H][H] 435
  formed: C-H in formic acid, O=CO 412, C-H in CSCC=CC(C)=O 405

CC#Cc1ccc(-c2ccc(OC)cc2)s1 + water, O → COc1ccc(O)cc1 + 2-propynylthiophene, CC#Cc1cccs1: ΔH 62 kJ/mol
  broken: C-C in CC#Cc1ccc(-c2ccc(OC)cc2)s1 520, O-H in water, O 496
  formed: C-O in COc1ccc(O)cc1 463, C-H in 2-propynylthiophene, CC#Cc1cccs1 491